# Calculated reaction energies (gas phase, 298.15 K, machine-learned potential, ±0.04 eV)

reaction	ΔH (eV)	ΔG (eV)	log10 K
CC(=O)Oc1cccc(C(=O)NCN(C)C)c1 + ClCl ⇌ CC(=O)Oc1cccc(C(=O)NCN(C)CCl)c1 + Cl	-1.406	-1.380	23.3
CC(=O)Oc1cccc(C(=O)NCN(C)C)c1 + O[N+](=O)[O-] ⇌ CC(=O)Oc1ccc([N+](=O)[O-])c(C(=O)NCN(C)C)c1 + O	-1.059	-0.989	16.7
CC(=O)Oc1cccc(C(=O)NCN(C)C)c1 + ClCl ⇌ CC(=O)Oc1cccc(C(=O)NCN(C)C)c1Cl + Cl	-1.125	-1.083	18.3
CC(=O)Oc1cccc(C(=O)NCN(C)C)c1 + O ⇌ CC(=O)Oc1cccc(C(=O)O)c1 + CN(C)CN	0.264	0.178	-3.0
CC(=O)Oc1cccc(C(=O)NCN)c1 + O ⇌ CC(=O)Oc1cccc(C(=O)O)c1 + NCN	0.284	0.238	-4.0
CC(=O)Oc1cccc(C(=O)NCN)c1 + C ⇌ CC + NCNC(=O)c1cccc(OC=O)c1	0.451	0.440	-7.4
CC(=O)Oc1cccc(C(=O)NCN)c1 + ClCl ⇌ CC(=O)Oc1cccc(C(=O)NC(N)Cl)c1 + Cl	-1.335	-1.312	22.2
CC(=O)Oc1cccc(C(=O)NCN)c1 + ClCl ⇌ CC(=O)Oc1cccc(C(=O)NCN)c1Cl + Cl	-1.100	-1.064	18.0
CC(=O)Oc1cccc(C(=O)NCO)c1 + ClCl ⇌ CC(=O)Oc1cccc(C(=O)NCO)c1Cl + Cl	-1.079	-1.044	17.6
CC(=O)Oc1cccc(C(=O)NCO)c1 + ClCl ⇌ O=C(CCl)Oc1cccc(C(=O)NCO)c1 + Cl	-0.973	-0.928	15.7
CC(=O)Oc1cccc(C(=O)NCO)c1 + O[N+](=O)[O-] ⇌ CC(=O)Oc1cccc(C(=O)NCO)c1[N+](=O)[O-] + O	-0.900	-0.840	14.2
CC(=O)Oc1cccc(C(=O)NCO)c1 + ClCl ⇌ CC(=O)Oc1cc(C(=O)NCO)ccc1Cl + Cl	-1.198	-1.167	19.7
CC(=O)Oc1cccc(C(=O)NCS)c1 + ClCl ⇌ O=C(CCl)Oc1cccc(C(=O)NCS)c1 + Cl	-0.960	-0.906	15.3
CC(=O)Oc1cccc(C(=O)NCS)c1 + O[N+](=O)[O-] ⇌ CC(=O)Oc1ccc([N+](=O)[O-])c(C(=O)NCS)c1 + O	-1.047	-0.982	16.6
CC(=O)Oc1cccc(C(=O)NCS)c1 + C ⇌ CC + O=COc1cccc(C(=O)NCS)c1	0.474	0.466	-7.9
CC(=O)Oc1cccc(C(=O)NCS)c1 + O[N+](=O)[O-] ⇌ CC(=O)Oc1cc(C(=O)NCS)ccc1[N+](=O)[O-] + O	-1.083	-0.991	16.8